Bonds broken and formed (calculated, gas phase, 298.15 K, bond dissociation enthalpies in kJ/mol, ±2 kJ/mol):

CCc1nnc(S)[nH]1 + O (water) -> OCc1nnc(S)[nH]1 + C (methane): ΔH 42.3 kJ/mol
  broken: C-C in CCc1nnc(S)[nH]1 330.3, O-H in O (water) 496.4
  formed: C-O in OCc1nnc(S)[nH]1 346.4, C-H in C (methane) 438.0

O=C=CC=CC1CO1 + OO (hydrogen peroxide) -> O=C=CC=CO + OC1CO1 (hydroxyoxirane): ΔH -235.8 kJ/mol
  broken: C-C in O=C=CC=CC1CO1 454.8, O-O in OO (hydrogen peroxide) 209.5
  formed: C-O in O=C=CC=CO 458.6, C-O in OC1CO1 (hydroxyoxirane) 441.5

CCC1CCC(O)CC1 + ClCl (chlorine) -> OC1CCC(CCCl)CC1 + Cl (hydrogen chloride): ΔH -121.4 kJ/mol
  broken: C-H in CCC1CCC(O)CC1 422.1, Cl-Cl in ClCl (chlorine) 242.0
  formed: C-Cl in OC1CCC(CCCl)CC1 354.4, H-Cl in Cl (hydrogen chloride) 431.1

C=CCCC(=O)C=C + CCl (chloromethane) -> C=CC (propene) + C=CCCC(=O)Cl: ΔH -28.7 kJ/mol
  broken: C-C in C=CCCC(=O)C=C 398.1, C-Cl in CCl (chloromethane) 349.7
  formed: C-C in C=CC (propene) 423.0, C-Cl in C=CCCC(=O)Cl 353.5